Calculated electron affinities of radicals (isolated molecules, 298.15 K, from a machine-learned potential, ±0.5 kcal/mol)

radical: anion | electron affinity (kcal/mol)
[O]c1ccoc1: [O-]c1ccoc1 | 40.8
CO[CH]C(=O)CCl: CO[CH-]C(=O)CCl | 42.5
CS(=O)[C]1CC(=O)N1: CS(=O)[C-]1CC(=O)N1 | 42.9
COCC(=O)[CH]Cl: COCC(=O)[CH-]Cl | 49.8
[CH2]S(=O)C1CC(=O)N1: [CH2-]S(=O)C1CC(=O)N1 | 53.5
CS(=O)C1[CH]C(=O)N1: CS(=O)C1[CH-]C(=O)N1 | 56.7
NNC1([S])CSC1F: NNC1([S-])CSC1F | 69.1
CS(=O)C1CC(=O)[N]1: CS(=O)C1CC(=O)[N-]1 | 79.3